# Calculated bonds broken and formed (isolated molecules, 298.15 K, bond dissociation enthalpies in kJ/mol, ±2 kJ/mol)

COC(=O)CC(O)CF + O (water) -> COC(=O)CO + OCCF: ΔH 71.0 kJ/mol
  broken: C-C in COC(=O)CC(O)CF 353.9, O-H in O (water) 496.4
  formed: C-O in COC(=O)CO 380.3, C-H in OCCF 399.0